A distorted molecule, calculated positions (Å) and forces (eV/Å, ±0.009). Atoms in the order of the SMILES, hydrogens last

COc1ccc(CC[C@H](Cl)CC(=O)O)cc1

Energy above the relaxed shape: 9.708 eV

31
positions, forces
C -4.311 2.277 -0.935 4.604 11.605 -3.161
O -3.958 1.133 -0.877 6.407 -12.869 -0.037
C -2.449 0.773 -1.060 -5.576 1.290 1.469
C -1.590 1.774 -1.245 5.905 -7.284 -0.465
C -0.142 1.290 -1.495 -1.525 4.344 0.715
C 0.233 -0.005 -1.373 -3.184 -1.211 0.361
C 1.640 -0.369 -1.445 -2.018 -5.726 -2.185
C 2.210 -0.878 -0.188 -2.536 -5.882 1.546
C 2.058 -0.039 1.043 -4.991 -1.149 -3.142
Cl 2.813 1.387 0.653 2.154 3.500 0.063
C 2.521 -0.710 2.193 1.761 -3.509 3.920
C 1.667 -1.903 2.767 -2.449 1.002 -2.971
O 0.559 -2.205 2.339 1.003 0.800 0.258
O 2.188 -2.623 3.708 20.526 20.400 -9.143
C -0.874 -0.991 -1.167 0.253 -1.524 1.588
C -2.230 -0.579 -0.868 5.097 0.050 -2.016
H -3.886 2.872 -2.078 -1.644 -1.177 2.488
H -5.275 2.297 -0.805 -5.508 1.037 0.306
H -3.764 2.922 -0.204 -0.579 0.305 -0.068
H -1.717 2.693 -1.454 -1.598 6.386 -1.016
H 0.646 2.195 -1.661 -1.829 -2.507 0.374
H 2.193 0.388 -1.710 2.682 4.378 -1.714
H 1.701 -1.130 -2.397 0.329 1.306 2.500
H 1.684 -2.134 0.108 1.096 3.769 -0.837
H 3.204 -1.209 -0.243 1.662 0.045 -0.469
H 0.934 0.264 1.137 1.772 -0.914 0.154
H 2.573 0.006 2.938 -0.284 1.420 2.125
H 3.586 -1.047 2.264 -0.659 0.037 -1.015
H 1.737 -3.126 3.973 -18.721 -20.520 10.494
H -0.603 -2.201 -1.023 -0.666 3.547 -0.525
H -2.957 -1.303 -0.747 -1.481 -0.946 0.403